Bond strengths (computed, gas phase, 298.15 K, some bonds left out, from a machine-learned potential, ±1.8 kJ/mol)

CC(N=O)c1cccs1

| bond | radicals formed | bond dissociation enthalpy (kJ/mol) |
| --- | --- | --- |
| C-C | [CH3] (methyl radical) + O=N[CH]c1cccs1 | 242 |
| C-N | C[CH]c1cccs1 + [N]=O | 103 |
| C-C | C[CH]N=O + [c]1cccs1 | 320 |
| C-H | C[C](N=O)c1cccs1 + [H] (hydrogen atom) | 275 |
| C-H | CC(N=O)c1[c]ccs1 + [H] (hydrogen atom) | 484 |
| C-H | CC(N=O)c1c[c]cs1 + [H] (hydrogen atom) | 484 |
| C-H | CC(N=O)c1cc[c]s1 + [H] (hydrogen atom) | 493 |

CC(O)N=O

| bond | radicals formed | bond dissociation enthalpy (kJ/mol) |
| --- | --- | --- |
| C-C | [CH3] (methyl radical) + O=N[CH]O | 270 |
| C-O | C[CH]N=O + [OH] (hydroxyl radical) | 291 |
| C-N | C[CH]O + [N]=O | 174 |
| C-H | [CH2]C(O)N=O + [H] (hydrogen atom) | 428 |
| C-H | C[C](O)N=O + [H] (hydrogen atom) | 280 |

CC([SiH3])N=O

| bond | radicals formed | bond dissociation enthalpy (kJ/mol) |
| --- | --- | --- |
| C-C | [CH3] (methyl radical) + O=N[CH][SiH3] | 245 |
| C-Si | C[CH]N=O + [SiH3] | 227 |
| C-N | C[CH][SiH3] + [N]=O | 157 |
| C-H | [CH2]C([SiH3])N=O + [H] (hydrogen atom) | 414 |
| C-H | C[C]([SiH3])N=O + [H] (hydrogen atom) | 284 |
| Si-H | CC([SiH2])N=O + [H] (hydrogen atom) | 384 |

CCC(C)N=O

| bond | radicals formed | bond dissociation enthalpy (kJ/mol) |
| --- | --- | --- |
| C-C | [CH2]C (ethyl radical) + C[CH]N=O | 246 |
| C-C | CC[CH]N=O + [CH3] (methyl radical) | 252 |
| C-N | C[CH]CC + [N]=O | 170 |
| C-H | [CH2]CC(C)N=O + [H] (hydrogen atom) | 426 |
| C-H | C[CH]C(C)N=O + [H] (hydrogen atom) | 407 |
| C-H | CC[C](C)N=O + [H] (hydrogen atom) | 285 |
| C-H | [CH2]C(CC)N=O + [H] (hydrogen atom) | 418 |

CCCCN=O

| bond | radicals formed | bond dissociation enthalpy (kJ/mol) |
| --- | --- | --- |
| C-C | [CH3] (methyl radical) + [CH2]CCN=O | 375 |
| C-C | [CH2]C (ethyl radical) + [CH2]CN=O | 367 |
| C-C | [CH2]CC + [CH2]N=O | 251 |
| C-N | [CH2]CCC + [N]=O | 168 |
| C-H | [CH2]CCCN=O + [H] (hydrogen atom) | 425 |
| C-H | C[CH]CCN=O + [H] (hydrogen atom) | 413 |
| C-H | CC[CH]CN=O + [H] (hydrogen atom) | 408 |
| C-H | CCC[CH]N=O + [H] (hydrogen atom) | 289 |

CN(C)CCN=O

| bond | radicals formed | bond dissociation enthalpy (kJ/mol) |
| --- | --- | --- |
| C-N | [CH3] (methyl radical) + C[N]CCN=O | 327 |
| C-N | C[N]C + [CH2]CN=O | 325 |
| C-C | [CH2]N(C)C + [CH2]N=O | 215 |
| C-N | [CH2]CN(C)C + [N]=O | 165 |
| C-H | [CH2]N(C)CCN=O + [H] (hydrogen atom) | 389 |
| C-H | CN(C)C[CH]N=O + [H] (hydrogen atom) | 292 |

COC(=O)CCN=O

| bond | radicals formed | bond dissociation enthalpy (kJ/mol) |
| --- | --- | --- |
| C-O | [CH3] (methyl radical) + [O]C(=O)CCN=O | 372 |
| C-O | C[O] (methoxy radical) + O=[C]CCN=O | 425 |
| C-C | CO[C]=O + [CH2]CN=O | 390 |
| C-C | [CH2]C(=O)OC + [CH2]N=O | 240 |
| C-N | [CH2]CC(=O)OC + [N]=O | 171 |
| C-H | [CH2]OC(=O)CCN=O + [H] (hydrogen atom) | 417 |
| C-H | COC(=O)[CH]CN=O + [H] (hydrogen atom) | 402 |
| C-H | COC(=O)C[CH]N=O + [H] (hydrogen atom) | 296 |

COC(CN)N=O

| bond | radicals formed | bond dissociation enthalpy (kJ/mol) |
| --- | --- | --- |
| C-O | C[O] (methoxy radical) + NC[CH]N=O | 241 |
| C-C | CO[CH]N=O + [CH2]N | 228 |
| C-N | CO[CH]CN + [N]=O | 159 |
| C-H | [CH2]OC(CN)N=O + [H] (hydrogen atom) | 409 |
| C-H | CO[C](CN)N=O + [H] (hydrogen atom) | 285 |
| N-H | COC(C[NH])N=O + [H] (hydrogen atom) | 424 |